Computed conformers (isolated molecules, atoms numbered as in the SMILES, hydrogens last, machine-learned potential, ±0.1 kcal/mol):

CC(=O)/C=C/C=C\C=C\Cc1ccccc1

| conformer | shape | energy above the lowest (kcal/mol) |
| --- | --- | --- |
| 1 | C1-C2-C4-C5 -179°; C4-C5-C6-C7 180°; C6-C7-C8-C9 -180°; C8-C9-C10-C11 1°; C9-C10-C11-C12 -89° | 0.00 |
| 2 | C1-C2-C4-C5 0°; C4-C5-C6-C7 -179°; C6-C7-C8-C9 180°; C8-C9-C10-C11 -121°; C9-C10-C11-C12 -99° | 0.29 |
| 3 | C1-C2-C4-C5 179°; C4-C5-C6-C7 179°; C6-C7-C8-C9 -179°; C8-C9-C10-C11 -119°; C9-C10-C11-C12 -105° | 0.29 |
| 4 | C1-C2-C4-C5 -177°; C4-C5-C6-C7 -178°; C6-C7-C8-C9 178°; C8-C9-C10-C11 -120°; C9-C10-C11-C12 -101° | 0.34 |
| 5 | C1-C2-C4-C5 -1°; C4-C5-C6-C7 172°; C6-C7-C8-C9 -44°; C8-C9-C10-C11 -117°; C9-C10-C11-C12 -95° | 1.33 |

CC(=O)/C=C/C=C/C=C\N(C)C

| conformer | shape | energy above the lowest (kcal/mol) |
| --- | --- | --- |
| 1 | C1-C2-C4-C5 -1°; C4-C5-C6-C7 179°; C6-C7-C8-C9 -180°; C8-C9-N10-C11 -4° | 0.00 |
| 2 | C1-C2-C4-C5 1°; C4-C5-C6-C7 -179°; C6-C7-C8-C9 -177°; C8-C9-N10-C11 -3° | 0.00 |
| 3 | C1-C2-C4-C5 -179°; C4-C5-C6-C7 -180°; C6-C7-C8-C9 179°; C8-C9-N10-C11 4° | 0.12 |
| 4 | C1-C2-C4-C5 -2°; C4-C5-C6-C7 179°; C6-C7-C8-C9 -175°; C8-C9-N10-C11 57° | 1.29 |
| 5 | C1-C2-C4-C5 -178°; C4-C5-C6-C7 -179°; C6-C7-C8-C9 -174°; C8-C9-N10-C11 -173° | 1.56 |

CC(=O)/C=C/C=C\C=C\N(C)C

| conformer | shape | energy above the lowest (kcal/mol) |
| --- | --- | --- |
| 1 | C1-C2-C4-C5 -178°; C4-C5-C6-C7 -179°; C6-C7-C8-C9 179°; C8-C9-N10-C11 8° | 0.00 |
| 2 | C1-C2-C4-C5 0°; C4-C5-C6-C7 -180°; C6-C7-C8-C9 179°; C8-C9-N10-C11 -9° | 0.01 |
| 3 | C1-C2-C4-C5 0°; C4-C5-C6-C7 171°; C6-C7-C8-C9 -37°; C8-C9-N10-C11 149° | 2.97 |
| 4 | C1-C2-C4-C5 0°; C4-C5-C6-C7 30°; C6-C7-C8-C9 -179°; C8-C9-N10-C11 154° | 3.05 |

CC(=O)/C=C/C=C/C=C/[Si](C)(C)C

| conformer | shape | energy above the lowest (kcal/mol) |
| --- | --- | --- |
| 1 | C1-C2-C4-C5 180°; C4-C5-C6-C7 -180°; C6-C7-C8-C9 -180°; C8-C9-Si10-C11 -122° | 0.00 |
| 2 | C1-C2-C4-C5 0°; C4-C5-C6-C7 -180°; C6-C7-C8-C9 -180°; C8-C9-Si10-C11 179° | 0.85 |
| 3 | C1-C2-C4-C5 -1°; C4-C5-C6-C7 179°; C6-C7-C8-C9 -24°; C8-C9-Si10-C11 -1° | 2.78 |
| 4 | C1-C2-C4-C5 179°; C4-C5-C6-C7 -180°; C6-C7-C8-C9 -23°; C8-C9-Si10-C11 -121° | 3.08 |

CC(=O)/C=C/C=C\C=C/[Si](C)(C)C

| conformer | shape | energy above the lowest (kcal/mol) |
| --- | --- | --- |
| 1 | C1-C2-C4-C5 0°; C4-C5-C6-C7 180°; C6-C7-C8-C9 180°; C8-C9-Si10-C11 -61° | 0.00 |
| 2 | C1-C2-C4-C5 180°; C4-C5-C6-C7 180°; C6-C7-C8-C9 180°; C8-C9-Si10-C11 180° | 0.22 |
| 3 | C1-C2-C4-C5 -180°; C4-C5-C6-C7 174°; C6-C7-C8-C9 -56°; C8-C9-Si10-C11 -128° | 2.74 |
| 4 | C1-C2-C4-C5 -5°; C4-C5-C6-C7 176°; C6-C7-C8-C9 -62°; C8-C9-Si10-C11 -135° | 2.85 |
| 5 | C1-C2-C4-C5 0°; C4-C5-C6-C7 -38°; C6-C7-C8-C9 173°; C8-C9-Si10-C11 -176° | 3.43 |

CC(=O)C/C=C/C=C/C=C/Br

| conformer | shape | energy above the lowest (kcal/mol) |
| --- | --- | --- |
| 1 | C1-C2-C4-C5 -84°; C2-C4-C5-C6 115°; C5-C6-C7-C8 -179°; C7-C8-C9-C10 -179° | 0.00 |
| 2 | C1-C2-C4-C5 -168°; C2-C4-C5-C6 128°; C5-C6-C7-C8 180°; C7-C8-C9-C10 180° | 0.03 |
| 3 | C1-C2-C4-C5 -70°; C2-C4-C5-C6 -107°; C5-C6-C7-C8 179°; C7-C8-C9-C10 -180° | 0.65 |
| 4 | C1-C2-C4-C5 -81°; C2-C4-C5-C6 -21°; C5-C6-C7-C8 180°; C7-C8-C9-C10 180° | 0.92 |
| 5 | C1-C2-C4-C5 169°; C2-C4-C5-C6 -127°; C5-C6-C7-C8 -30°; C7-C8-C9-C10 180° | 2.92 |